**Computed reaction energies (isolated molecules, 298.15 K, ±3 kJ/mol)**

reaction: ΔH (kJ/mol)
- CP(C)C=CC(=O)O + hydrogen chloride (Cl) → CP(C)C(Cl)CC(=O)O: -60.6
- CP(C)C=CC(=O)O + water (O) → CP(C)C(O)CC(=O)O: -44.4
- CP(C)C=CC(=O)O + methane (C) → CC=CP(C)C + formic acid (O=CO): 33.0
- CP(C)C=CC(=O)O + hydrogen bromide (Br) → CP(C)CC(Br)C(=O)O: -55.9
- CS(=O)C1CCC1F + hydrogen ([H][H]) → CS(=O)CCCCF: -119.4
- CS(=O)C1CCC1F + chlorine (ClCl) → CS(=O)C1CCC1(F)Cl + hydrogen chloride (Cl): -120.0
- CS(=O)C1CCC1F + hydrogen ([H][H]) → CCC(CF)S(C)=O: -119.0
- CS(=O)C1CCC1F + chlorine (ClCl) → CS(=O)C1C(F)CC1Cl + hydrogen chloride (Cl): -123.3
- CC(CCO)C(=O)O → CC(CC=O)C(=O)O + hydrogen ([H][H]): 70.0
- CC(CCO)C(=O)O + chlorine (ClCl) → CC(C(=O)O)C(Cl)CO + hydrogen chloride (Cl): -124.1
- CC(CCO)C(=O)O + methylamine (CN) → CNC(=O)C(C)CCO + water (O): -31.0
- CC(CCO)C(=O)O + chlorine (ClCl) → CC(Cl)(CCO)C(=O)O + hydrogen chloride (Cl): -118.1
- NCc1nnoc1N + methane (C) → methylamine (CN) + Cc1nnoc1N: 30.6
- NCc1nnoc1N + chlorine (ClCl) → Nc1onnc1C(N)Cl + hydrogen chloride (Cl): -135.1
- NCc1cncc(F)c1 + methane (C) → methylamine (CN) + Cc1cncc(F)c1: 17.7
- NCc1cncc(F)c1 + chlorine (ClCl) → NC(Cl)c1cncc(F)c1 + hydrogen chloride (Cl): -138.0
- NCc1cncc(F)c1 + chlorine (ClCl) → NCc1cnc(Cl)c(F)c1 + hydrogen chloride (Cl): -120.6
- NCc1cncc(F)c1 + nitric acid (O[N+](=O)[O-]) → NCc1cnc([N+](=O)[O-])c(F)c1 + water (O): -97.9
- c1cc2c(s1)CC2 + nitric acid (O[N+](=O)[O-]) → O=[N+]([O-])c1csc2c1CC2 + water (O): -121.5
- c1cc2c(s1)CC2 + nitric acid (O[N+](=O)[O-]) → O=[N+]([O-])c1cc2c(s1)CC2 + water (O): -114.8
- c1cc2c(s1)CC2 + chlorine (ClCl) → Clc1csc2c1CC2 + hydrogen chloride (Cl): -115.3
- c1cc2c(s1)CC2 + chlorine (ClCl) → ClC1Cc2sccc21 + hydrogen chloride (Cl): -125.5
- FC(F)C1CCCCO1 + methane (C) → CC1CCCCO1 + FCF: 26.3
- FC(F)C1CCCCO1 + chlorine (ClCl) → FC(F)C1CC(Cl)CCO1 + hydrogen chloride (Cl): -130.7
- FC(F)C1CCCCO1 + chlorine (ClCl) → FC(F)C1(Cl)CCCCO1 + hydrogen chloride (Cl): -137.8
- C=CCNC=CC(C)C + bromine (BrBr) → C=CCNC(Br)C(Br)C(C)C: -126.6
- C=CCNC=CC(C)C + hydrogen ([H][H]) → C=CCNCCC(C)C: -97.8
- C=CCNC=CC(C)C + hydrogen chloride (Cl) → C=CCNC(Cl)CC(C)C: -64.7
- C=CCNC=CC(C)C + hydrogen chloride (Cl) → CC(C)C=CNCCCCl: -65.7